**Conformers of NS(=O)(=O)c1ccc(NCBr)c(/C=N\O)c1, computed (gas phase, atoms numbered as in the SMILES, hydrogens last, from a machine-learned potential, ±0.4 kJ/mol)**

{"conformer": "1", "shape": "H17-N1-S2-O3 -121°; N1-S2-C5-C6 -80°; C7-C8-N9-C10 1°; C8-N9-C10-Br11 72°; C8-C12-C13-N14 52°; hydrogen bond N9-H···O15 1.89 Å", "relative_energy_kj_per_mol": 0.00}
{"conformer": "2", "shape": "H17-N1-S2-O3 -5°; N1-S2-C5-C6 86°; C7-C8-N9-C10 1°; C8-N9-C10-Br11 73°; C8-C12-C13-N14 51°; hydrogen bond N9-H···O15 1.90 Å", "relative_energy_kj_per_mol": 1.39}
{"conformer": "3", "shape": "H17-N1-S2-O3 6°; N1-S2-C5-C6 92°; C7-C8-N9-C10 -11°; C8-N9-C10-Br11 -71°; C8-C12-C13-N14 57°", "relative_energy_kj_per_mol": 10.45}